Molecules relaxed and distorted, calculated positions (Å). Atoms in the order of the SMILES, hydrogens last

N#Cc1ccc(-c2ccnc(C(=O)O)n2)cc1

2.556 eV higher:
{"atoms": ["N", "C", "C", "C", "C", "C", "C", "C", "C", "N", "C", "C", "O", "O", "N", "C", "C", "H", "H", "H", "H", "H", "H", "H"],
 "positions": [[-1.041, 5.809, 1.626], [-0.849, 4.727, 1.25], [-0.502, 3.429, 0.826], [-1.208, 2.425, 1.373], [-0.933, 1.019, 0.966], [0.041, 0.856, 0.024], [0.295, -0.576, -0.382], [1.002, -0.831, -1.614], [1.157, -2.257, -1.916], [0.692, -3.343, -1.068], [0.093, -2.833, -0.028], [-0.469, -3.884, 0.806], [-1.258, -3.746, 1.796], [-0.252, -5.147, 0.407], [-0.224, -1.519, 0.304], [0.751, 1.829, -0.555], [0.482, 3.228, -0.193], [-1.97, 2.529, 2.065], [-1.448, 0.217, 1.362], [1.356, -0.15, -2.273], [1.701, -2.512, -2.74], [0.277, -4.981, -0.454], [1.443, 1.728, -1.288], [1.005, 3.968, -0.513]]}

Relaxed:
{"atoms": ["N", "C", "C", "C", "C", "C", "C", "C", "C", "N", "C", "C", "O", "O", "N", "C", "C", "H", "H", "H", "H", "H", "H", "H"],
 "positions": [[-1.017, 5.842, 1.582], [-0.8, 4.754, 1.247], [-0.523, 3.411, 0.827], [-1.237, 2.345, 1.375], [-0.962, 1.05, 0.966], [0.018, 0.807, 0.0], [0.279, -0.583, -0.429], [0.981, -0.9, -1.594], [1.168, -2.239, -1.886], [0.691, -3.207, -1.101], [0.018, -2.8, -0.023], [-0.542, -3.907, 0.852], [-1.179, -3.703, 1.842], [-0.253, -5.132, 0.4], [-0.211, -1.552, 0.354], [0.732, 1.88, -0.537], [0.468, 3.178, -0.128], [-1.999, 2.535, 2.116], [-1.499, 0.212, 1.387], [1.359, -0.14, -2.261], [1.706, -2.551, -2.771], [0.264, -5.019, -0.414], [1.514, 1.714, -1.264], [1.023, 4.008, -0.538]]}

C#CCCC(=O)CCc1ccccc1

Relaxed:
{"atoms": ["C", "C", "C", "C", "C", "O", "C", "C", "C", "C", "C", "C", "C", "C", "H", "H", "H", "H", "H", "H", "H", "H", "H", "H", "H", "H", "H", "H"],
 "positions": [[-3.144, -2.91, 1.429], [-2.019, -2.495, 1.561], [-0.67, -1.957, 1.718], [-0.652, -0.44, 1.596], [0.728, 0.141, 1.779], [1.678, -0.54, 2.099], [0.893, 1.621, 1.498], [1.699, 1.808, 0.201], [1.018, 1.149, -0.968], [1.372, -0.142, -1.361], [0.686, -0.786, -2.386], [-0.364, -0.145, -3.033], [-0.722, 1.145, -2.654], [-0.035, 1.784, -1.628], [-4.128, -3.287, 1.313], [-0.013, -2.387, 0.961], [-0.262, -2.254, 2.683], [-1.024, -0.12, 0.619], [-1.314, 0.021, 2.335], [1.431, 2.069, 2.333], [-0.081, 2.103, 1.404], [1.823, 2.875, 0.012], [2.689, 1.377, 0.346], [2.186, -0.644, -0.855], [0.973, -1.786, -2.679], [-0.899, -0.645, -3.829], [-1.533, 1.652, -3.156], [-0.317, 2.788, -1.335]]}

2.565 eV higher:
{"atoms": ["C", "C", "C", "C", "C", "O", "C", "C", "C", "C", "C", "C", "C", "C", "H", "H", "H", "H", "H", "H", "H", "H", "H", "H", "H", "H", "H", "H"],
 "positions": [[-3.168, -2.931, 1.39], [-1.975, -2.462, 1.572], [-0.677, -1.976, 1.701], [-0.61, -0.503, 1.548], [0.712, 0.133, 1.761], [1.679, -0.581, 2.105], [0.889, 1.572, 1.457], [1.746, 1.825, 0.229], [0.987, 1.181, -0.968], [1.271, -0.105, -1.368], [0.646, -0.723, -2.361], [-0.269, -0.11, -3.055], [-0.716, 1.147, -2.688], [-0.061, 1.757, -1.622], [-4.097, -3.263, 1.366], [-0.027, -2.381, 1.004], [-0.273, -2.261, 2.604], [-1.035, -0.032, 0.596], [-1.257, -0.002, 2.329], [1.422, 2.104, 2.357], [-0.058, 2.112, 1.38], [1.871, 2.797, 0.08], [2.692, 1.356, 0.316], [2.239, -0.644, -0.884], [1.007, -1.846, -2.635], [-0.877, -0.662, -3.897], [-1.566, 1.706, -3.17], [-0.293, 2.708, -1.394]]}

C=CC[C@H]1CC[C@H]1C(=O)O

Relaxed:
{"atoms": ["C", "C", "C", "C", "C", "C", "C", "C", "O", "O", "H", "H", "H", "H", "H", "H", "H", "H", "H", "H", "H", "H"],
 "positions": [[-2.513, 2.052, -0.883], [-1.757, 1.22, -0.169], [-0.26, 1.25, -0.156], [0.358, -0.026, -0.7], [1.894, -0.159, -0.738], [1.736, -1.651, -0.377], [0.309, -1.356, 0.132], [0.274, -1.079, 1.603], [1.216, -0.78, 2.292], [-0.981, -1.159, 2.101], [-3.591, 1.982, -0.877], [-2.069, 2.829, -1.493], [-2.231, 0.451, 0.432], [0.108, 1.417, 0.862], [0.093, 2.091, -0.759], [-0.06, -0.242, -1.683], [2.352, 0.391, 0.084], [2.393, 0.093, -1.67], [2.428, -2.063, 0.352], [1.703, -2.284, -1.261], [-0.487, -2.05, -0.125], [-0.913, -0.925, 3.036]]}

3.075 eV higher:
{"atoms": ["C", "C", "C", "C", "C", "C", "C", "C", "O", "O", "H", "H", "H", "H", "H", "H", "H", "H", "H", "H", "H", "H"],
 "positions": [[-2.539, 2.122, -0.947], [-1.717, 1.289, -0.143], [-0.208, 1.117, -0.28], [0.402, 0.005, -0.758], [1.857, -0.17, -0.79], [1.76, -1.681, -0.459], [0.353, -1.333, 0.069], [0.261, -1.113, 1.525], [1.224, -0.829, 2.317], [-1.05, -1.168, 2.099], [-3.624, 2.083, -0.797], [-2.122, 2.818, -1.588], [-2.287, 0.339, 0.371], [0.146, 1.493, 0.806], [0.122, 2.14, -0.838], [-0.078, -0.259, -1.817], [2.367, 0.494, 0.171], [2.48, 0.086, -1.621], [2.401, -1.993, 0.37], [1.577, -2.285, -1.294], [-0.37, -2.15, -0.11], [-1.095, -0.908, 3.09]]}

C=CCC1=C[C@H](c2ccncc2)C1

Relaxed:
{"atoms": ["C", "C", "C", "C", "C", "C", "C", "C", "C", "N", "C", "C", "C", "H", "H", "H", "H", "H", "H", "H", "H", "H", "H", "H", "H", "H"],
 "positions": [[4.189, -0.302, 0.246], [3.208, 0.499, -0.163], [2.485, 0.353, -1.471], [1.047, 0.019, -1.265], [-0.117, 0.608, -1.573], [-0.975, -0.486, -0.963], [-1.861, -0.105, 0.185], [-1.409, 0.726, 1.209], [-2.26, 1.037, 2.258], [-3.517, 0.59, 2.359], [-3.946, -0.201, 1.374], [-3.167, -0.572, 0.283], [0.392, -1.166, -0.585], [4.539, -1.119, -0.372], [4.669, -0.16, 1.203], [2.875, 1.308, 0.48], [2.553, 1.28, -2.044], [2.965, -0.435, -2.057], [-0.378, 1.529, -2.076], [-1.544, -1.063, -1.691], [-0.405, 1.132, 1.186], [-1.922, 1.68, 3.06], [-4.966, -0.556, 1.46], [-3.58, -1.216, -0.482], [0.561, -2.137, -1.051], [0.562, -1.245, 0.488]]}

0.286 eV higher:
{"atoms": ["C", "C", "C", "C", "C", "C", "C", "C", "C", "N", "C", "C", "C", "H", "H", "H", "H", "H", "H", "H", "H", "H", "H", "H", "H", "H"],
 "positions": [[4.185, -0.319, 0.235], [3.201, 0.493, -0.174], [2.473, 0.337, -1.502], [1.063, 0.033, -1.285], [-0.091, 0.64, -1.604], [-0.992, -0.475, -0.966], [-1.87, -0.13, 0.168], [-1.415, 0.706, 1.194], [-2.266, 1.034, 2.253], [-3.542, 0.617, 2.379], [-3.944, -0.229, 1.358], [-3.165, -0.562, 0.312], [0.398, -1.161, -0.603], [4.532, -1.098, -0.394], [4.661, -0.135, 1.195], [2.856, 1.317, 0.495], [2.561, 1.276, -2.057], [2.95, -0.455, -2.064], [-0.358, 1.546, -2.067], [-1.533, -1.069, -1.698], [-0.41, 1.136, 1.16], [-1.92, 1.67, 3.036], [-4.954, -0.569, 1.454], [-3.569, -1.208, -0.46], [0.586, -2.136, -1.08], [0.591, -1.244, 0.486]]}